Heats of reaction (calculated, isolated molecules, 298.15 K, machine-learned potential, ±3 kJ/mol)

{"reaction": "NCC1(N)CSC(Br)S1 + hydrogen peroxide, OO ⇌ NCC1(N)CS(=O)C(Br)S1 + water, O", "heat_of_reaction_kj_per_mol": -221, "delta_g_kj_per_mol": -214, "log10_k": 37.5}
{"reaction": "NCC1(N)CSC(Br)S1 + chlorine, ClCl ⇌ NC(Cl)C1(N)CSC(Br)S1 + hydrogen chloride, Cl", "heat_of_reaction_kj_per_mol": -147, "delta_g_kj_per_mol": -143, "log10_k": 25.1}
{"reaction": "NCc1cccc(CCl)c1 + nitric acid, O[N+](=O)[O-] ⇌ NCc1cccc(CCl)c1[N+](=O)[O-] + water, O", "heat_of_reaction_kj_per_mol": -112, "delta_g_kj_per_mol": -102, "log10_k": 17.9}
{"reaction": "NCc1cccc(CCl)c1 + chlorine, ClCl ⇌ NCc1ccc(Cl)c(CCl)c1 + hydrogen chloride, Cl", "heat_of_reaction_kj_per_mol": -123, "delta_g_kj_per_mol": -119, "log10_k": 20.9}
{"reaction": "CCOc1cnc(Cl)nc1F + methane, C ⇌ ethane, CC + COc1cnc(Cl)nc1F", "heat_of_reaction_kj_per_mol": 26, "delta_g_kj_per_mol": 23, "log10_k": -4.0}
{"reaction": "CCOc1cnc(Cl)nc1F + nitric acid, O[N+](=O)[O-] ⇌ CCOc1c(F)nc(Cl)nc1[N+](=O)[O-] + water, O", "heat_of_reaction_kj_per_mol": -87, "delta_g_kj_per_mol": -83, "log10_k": 14.6}
{"reaction": "OCc1ccc(Br)nn1 + methane, C ⇌ methanol, CO + Cc1ccc(Br)nn1", "heat_of_reaction_kj_per_mol": 23, "delta_g_kj_per_mol": 12, "log10_k": -2.1}
{"reaction": "OCc1ccc(Br)nn1 + hydrogen chloride, Cl ⇌ OCc1ccc(Cl)nn1 + hydrogen bromide, Br", "heat_of_reaction_kj_per_mol": 3, "delta_g_kj_per_mol": 3, "log10_k": -0.5}
{"reaction": "Nc1nccc(CCO)n1 + chlorine, ClCl ⇌ Nc1ncc(Cl)c(CCO)n1 + hydrogen chloride, Cl", "heat_of_reaction_kj_per_mol": -115, "delta_g_kj_per_mol": -113, "log10_k": 19.8}
{"reaction": "Nc1nccc(CCO)n1 ⇌ Nc1nccc(CC=O)n1 + hydrogen, [H][H]", "heat_of_reaction_kj_per_mol": 83, "delta_g_kj_per_mol": 43, "log10_k": -7.6}
{"reaction": "CC(=O)C(c1nnno1)C1CC([Si](C)(C)CS)CCO1 + hydroxylamine, NO ⇌ CC(=NO)C(c1nnno1)C1CC([Si](C)(C)CS)CCO1 + water, O", "heat_of_reaction_kj_per_mol": -50, "delta_g_kj_per_mol": -42, "log10_k": 7.4}
{"reaction": "CC(=O)C(c1nnno1)C1CC([Si](C)(C)CS)CCO1 + methylamine, CN ⇌ CN=C(C)C(c1nnno1)C1CC([Si](C)(C)CS)CCO1 + water, O", "heat_of_reaction_kj_per_mol": -10, "delta_g_kj_per_mol": -3, "log10_k": 0.4}
{"reaction": "COCC1CCC1=O + methane, C ⇌ CC1CCC1=O + dimethyl ether, COC", "heat_of_reaction_kj_per_mol": 24, "delta_g_kj_per_mol": 17, "log10_k": -3.0}
{"reaction": "COCC1CCC1=O + water, O ⇌ COCC1CCC1(O)O", "heat_of_reaction_kj_per_mol": -23, "delta_g_kj_per_mol": 27, "log10_k": -4.8}
{"reaction": "CSC(O)CC(=O)CCc1ccccc1 ⇌ CSC(=O)CC(=O)CCc1ccccc1 + hydrogen, [H][H]", "heat_of_reaction_kj_per_mol": 39, "delta_g_kj_per_mol": 2, "log10_k": -0.3}
{"reaction": "CSC(O)CC(=O)CCc1ccccc1 + nitric acid, O[N+](=O)[O-] ⇌ CSC(O)CC(=O)CCc1ccccc1[N+](=O)[O-] + water, O", "heat_of_reaction_kj_per_mol": -115, "delta_g_kj_per_mol": -105, "log10_k": 18.3}